**Tautomers, computed (isolated molecules, 298.15 K, ±0.3 kcal/mol)**

tautomer A	tautomer B	ΔH (A to B) (kcal/mol)	ΔG (A to B) (kcal/mol)	B at equilibrium (%)
N=C(O)C=C(O)O	NC(=O)CC(=O)O	-23.2	-24.5	>99
N=C(O)CC(=O)O	NC(=O)CC(=O)O	-12.7	-12.9	>99
NC(O)=CC(=O)O	NC(=O)CC(=O)O	-6.0	-7.1	>99
NC(=O)C=C(O)O	NC(=O)CC(=O)O	-8.2	-8.4	>99
CS(=O)CC#CO	CS(=O)CC=C=O	-30.2	-29.3	>99
C=C(O)OC(C)N(C)C	CC(=O)OC(C)N(C)C	-26.4	-28.3	>99
OCC=C(O)OCCO	O=C(CCO)OCCO	-26.3	-26.1	>99
C=C(O)CC=CC=CN	CC(=O)CC=CC=CN	-11.6	-11.2	>99
C=C(O)C=CCC=CN	CC(=O)CC=CC=CN	-13.7	-13.5	>99
CC(=O)C=CCCC=N	CC(=O)CC=CC=CN	-1.6	-0.8	79
CC(O)=CC=CC=CN	CC(=O)CC=CC=CN	-5.7	-4.9	>99
C=C(O)OCCCl	CC(=O)OCCCl	-26.2	-26.4	>99
N=C(N)C(O)OCBr	NC(N)C(=O)OCBr	-3.4	-4.0	>99
NC(N)=C(O)OCBr	NC(N)C(=O)OCBr	-21.0	-21.1	>99
CCNC(O)=NCSC	CCNC(=O)NCSC	-14.3	-14.4	>99
CCN=C(O)NCSC	CCNC(=O)NCSC	-18.7	-18.3	>99
COC(=N)C=CO	COC(=N)CC=O	-0.9	-1.7	95
COC(N)=CC=O	COC(=N)CC=O	4.9	4.4	<1
Cc1c[nH]c(=S)[nH]1	Cc1c[nH]c(S)n1	6.5	5.4	<1
Cc1cnc(S)[nH]1	Cc1c[nH]c(S)n1	-0.6	-0.6	74
CCCOC(O)C(=O)F	CCCOC(=O)C(O)F	-7.6	-7.1	>99
CCCOC(O)=C(O)F	CCCOC(=O)C(O)F	-34.7	-33.9	>99
Cc1cc(=O)o[nH]1	Cc1cc(O)on1	0.1	0.2	43
CC1=NOC(=O)C1	Cc1cc(O)on1	5.6	5.5	<1